## Calculated electron affinities of radicals (gas phase, 298.15 K, machine-learned potential, ±0.5 kcal/mol)

radical: anion | electron affinity (kcal/mol)
C=NC(=O)[CH]C1CO1: C=NC(=O)[CH-]C1CO1 | 53.9